Electron affinities of radicals (computed, isolated molecules, 298.15 K, ±0.6 kcal/mol)

radical: anion | electron affinity (kcal/mol)
CC(C)c1ccc2ccc([NH])cc2n1: CC(C)c1ccc2ccc([NH-])cc2n1 | 48.1
CC(C)c1ccc2ccc([NH])nc2c1: CC(C)c1ccc2ccc([NH-])nc2c1 | 53.5
CC(C)c1ccc2ccc([O])cc2n1: CC(C)c1ccc2ccc([O-])cc2n1 | 60.4
CC(C)c1ccc2ccc([O])nc2c1: CC(C)c1ccc2ccc([O-])nc2c1 | 67.5
[CH2]S(=O)(=O)c1ccc2ccc(C(C)C)cc2n1: [CH2-]S(=O)(=O)c1ccc2ccc(C(C)C)cc2n1 | 56.2